Calculated electron affinities of radicals (gas phase, 298.15 K, ±1.9 kJ/mol):

radical: anion | electron affinity (kJ/mol)
- [NH]C(=O)c1ncco1: [NH-]C(=O)c1ncco1 | 309.1